## Tautomers, computed (isolated molecules, 298.15 K, ±2 kJ/mol)

tautomer A	tautomer B	ΔH (A to B) (kJ/mol)	ΔG (A to B) (kJ/mol)
NC(=O)c1cnc(CO)nc1	N=C(O)c1cnc(CO)nc1	48	49
CON1CCC(C=O)CC1	CON1CCC(=CO)CC1	33	34
ON=C(S)Cc1ccccc1	ONC(S)=Cc1ccccc1	67	66
ON=C(S)Cc1ccccc1	ONC(=S)Cc1ccccc1	-2	0
ON=C(S)Cc1ccccc1	O=NC(S)Cc1ccccc1	85	83
CSCOC(=O)CCl	CSCOC(O)=CCl	90	91
O=C1CC(S)CCN1	OC1=CC(S)CCN1	82	83
O=C1CC(S)CCN1	OC1=NCCC(S)C1	39	40
O=[N+]([O-])c1coc(S)n1	O=[N+]([O-])c1coc(=S)[nH]1	-1	1
CC(=O)CNC(=O)C(N)O	CC(O)=CNC(O)=C(N)O	150	153
CC(=O)CNC(=O)C(N)O	CC(O)=CNC(O)C(N)=O	46	49
CC(=O)CNC(=O)C(N)O	CC(O)=CNC(O)C(=N)O	112	113
CC(=O)CNC(=O)C(N)O	C=C(O)CNC(O)=C(N)O	168	173
NC(=O)COc1cccc([N+](=O)[O-])c1	NC(O)=COc1cccc([N+](=O)[O-])c1	101	103
NC(=O)COc1cccc([N+](=O)[O-])c1	N=C(O)COc1cccc([N+](=O)[O-])c1	50	52
CC(N)C(=O)OCCl	C=C(N)C(O)OCCl	81	84
CC(N)C(=O)OCCl	CC(=N)C(O)OCCl	58	60
CC(N)C(=O)OCCl	CC(N)=C(O)OCCl	86	87
C#Cc1ccc2nc(O)[nH]c2c1	C#Cc1ccc2[nH]c(O)nc2c1	1	1
C#Cc1ccc2nc(O)[nH]c2c1	C#Cc1ccc2[nH]c(=O)[nH]c2c1	-47	-47
CCC(=O)C=CCC(C)(C)C	CCC(=O)CC=CC(C)(C)C	9	8
CCC(=O)C=CCC(C)(C)C	CCC(O)=CC=CC(C)(C)C	36	36
CCC(=O)C=CCC(C)(C)C	CC=C(O)CC=CC(C)(C)C	50	50
CCC(=O)C=CCC(C)(C)C	CC=C(O)C=CCC(C)(C)C	39	38
CC(=O)NC1CCN(C(C)C)CC1	CC(O)=NC1CCN(C(C)C)CC1	55	57
CC(=O)NC1CCN(C(C)C)CC1	C=C(O)NC1CCN(C(C)C)CC1	104	108